**Calculated conformers (isolated molecules, atoms numbered as in the SMILES, hydrogens last, ±0.4 kJ/mol)**

**Nc1nnnc(F)c1S(=O)(=O)NCCc1cnccn1**

| conformer | shape | relative energy (kJ/mol) |
| --- | --- | --- |
| 1 | H21-N1-C2-N3 -1°; C6-C8-S9-O10 -175°; C8-S9-N12-C13 -64°; S9-N12-C13-C14 164°; N12-C13-C14-C15 -68°; hydrogen bond N1-H···O10 1.97 Å | 0.0 |
| 2 | H21-N1-C2-N3 -177°; C6-C8-S9-O10 170°; C8-S9-N12-C13 -113°; S9-N12-C13-C14 169°; N12-C13-C14-C15 70°; hydrogen bond N1-H···O10 1.96 Å; hydrogen bond N12-H···N20 2.08 Å | 7.0 |
| 3 | H21-N1-C2-N3 0°; C6-C8-S9-O10 59°; C8-S9-N12-C13 -65°; S9-N12-C13-C14 -92°; N12-C13-C14-C15 -61°; hydrogen bond N1-H···O11 1.98 Å | 8.7 |
| 4 | H21-N1-C2-N3 -4°; C6-C8-S9-O10 -175°; C8-S9-N12-C13 -87°; S9-N12-C13-C14 172°; N12-C13-C14-C15 69°; hydrogen bond N1-H···O10 1.95 Å; hydrogen bond N12-H···N20 2.09 Å | 8.9 |
| 5 | H21-N1-C2-N3 0°; C6-C8-S9-O10 -172°; C8-S9-N12-C13 110°; S9-N12-C13-C14 81°; N12-C13-C14-C15 175°; hydrogen bond N1-H···O10 1.97 Å | 15.3 |

**NCC(=O)c1nc(Oc2onc(Cl)c2Cl)ns1**

| conformer | shape | relative energy (kJ/mol) |
| --- | --- | --- |
| 1 | H18-N1-C2-C3 59°; N1-C2-C3-O4 0°; C2-C3-C5-N6 -1°; N6-C7-O8-C9 -172°; C7-O8-C9-O10 -115° | 0.0 |
| 2 | H18-N1-C2-C3 -59°; N1-C2-C3-O4 -1°; C2-C3-C5-N6 -1°; N6-C7-O8-C9 179°; C7-O8-C9-O10 91° | 0.5 |
| 3 | H18-N1-C2-C3 58°; N1-C2-C3-O4 0°; C2-C3-C5-N6 1°; N6-C7-O8-C9 -18°; C7-O8-C9-O10 126° | 1.5 |
| 4 | H18-N1-C2-C3 -58°; N1-C2-C3-O4 0°; C2-C3-C5-N6 -2°; N6-C7-O8-C9 13°; C7-O8-C9-O10 -117° | 1.6 |
| 5 | H18-N1-C2-C3 -36°; N1-C2-C3-O4 14°; C2-C3-C5-N6 2°; N6-C7-O8-C9 -173°; C7-O8-C9-O10 -114° | 3.6 |

**CC(C)/C(=C/[SiH3])C1CC1**

| conformer | shape | relative energy (kJ/mol) |
| --- | --- | --- |
| 1 | C1-C2-C4-C5 -120°; C2-C4-C7-C8 -150° | 0.0 |
| 2 | C1-C2-C4-C5 65°; C2-C4-C7-C8 67° | 2.0 |

**COC(=O)[C@@H](CO)Sc1cccc(F)c1**

| conformer | shape | relative energy (kJ/mol) |
| --- | --- | --- |
| 1 | C1-O2-C3-O4 -2°; O2-C3-C5-C6 170°; C3-C5-C6-O7 -59°; C5-C6-O7-H22 71°; C3-C5-S8-C9 -47°; hydrogen bond O7-H···O4 2.20 Å | 0.0 |
| 2 | C1-O2-C3-O4 -3°; O2-C3-C5-C6 164°; C3-C5-C6-O7 -57°; C5-C6-O7-H22 73°; C3-C5-S8-C9 109°; hydrogen bond O7-H···O4 2.24 Å | 3.6 |
| 3 | C1-O2-C3-O4 -2°; O2-C3-C5-C6 167°; C3-C5-C6-O7 -56°; C5-C6-O7-H22 71°; C3-C5-S8-C9 80°; hydrogen bond O7-H···O4 2.21 Å | 4.1 |
| 4 | C1-O2-C3-O4 2°; O2-C3-C5-C6 -20°; C3-C5-C6-O7 -174°; C5-C6-O7-H22 -54°; C3-C5-S8-C9 -53° | 7.1 |
| 5 | C1-O2-C3-O4 -2°; O2-C3-C5-C6 155°; C3-C5-C6-O7 65°; C5-C6-O7-H22 -55°; C3-C5-S8-C9 -175°; hydrogen bond O7-H···O4 2.08 Å | 9.2 |

**CC(C)(C)/C=C/[C@@H](C=O)c1ccc(N)cc1**

| conformer | shape | relative energy (kJ/mol) |
| --- | --- | --- |
| 1 | C1-C2-C5-C6 0°; C5-C6-C7-C8 123°; C6-C7-C8-O9 11°; C6-C7-C10-C11 -68°; C12-C13-N14-H32 -156° | 0.0 |
| 2 | C1-C2-C5-C6 123°; C5-C6-C7-C8 125°; C6-C7-C8-O9 9°; C6-C7-C10-C11 107°; C12-C13-N14-H32 -27° | 0.1 |
| 3 | C1-C2-C5-C6 123°; C5-C6-C7-C8 21°; C6-C7-C8-O9 -117°; C6-C7-C10-C11 -36°; C12-C13-N14-H32 -26° | 0.2 |
| 4 | C1-C2-C5-C6 120°; C5-C6-C7-C8 120°; C6-C7-C8-O9 -126°; C6-C7-C10-C11 7°; C12-C13-N14-H32 156° | 0.6 |

**CC(C)(C)/C=C\[C@@H](C=O)c1ccc(N)cc1**

| conformer | shape | relative energy (kJ/mol) |
| --- | --- | --- |
| 1 | C1-C2-C5-C6 99°; C5-C6-C7-C8 166°; C6-C7-C8-O9 3°; C6-C7-C10-C11 -32°; C12-C13-N14-H32 -157° | 0.0 |
| 2 | C1-C2-C5-C6 177°; C5-C6-C7-C8 120°; C6-C7-C8-O9 -124°; C6-C7-C10-C11 19°; C12-C13-N14-H32 -156° | 0.3 |
| 3 | C1-C2-C5-C6 53°; C5-C6-C7-C8 139°; C6-C7-C8-O9 7°; C6-C7-C10-C11 138°; C12-C13-N14-H32 -156° | 3.0 |
| 4 | C1-C2-C5-C6 60°; C5-C6-C7-C8 128°; C6-C7-C8-O9 10°; C6-C7-C10-C11 124°; C12-C13-N14-H32 27° | 3.0 |
| 5 | C1-C2-C5-C6 3°; C5-C6-C7-C8 116°; C6-C7-C8-O9 -126°; C6-C7-C10-C11 -168°; C12-C13-N14-H32 156° | 3.6 |